## Computed electron affinities of radicals (isolated molecules, 298.15 K, from a machine-learned potential, ±2 kJ/mol)

{"radical": "CCC1C[C](C(N)=O)C(=O)O1", "anion": "CCC1C[C-](C(N)=O)C(=O)O1", "electron_affinity_kj_per_mol": 254.8}
{"radical": "CCC1CC(C([NH])=O)C(=O)O1", "anion": "CCC1CC(C([NH-])=O)C(=O)O1", "electron_affinity_kj_per_mol": 311.6}